Electron affinities of radicals, calculated (isolated molecules, 298.15 K, from a machine-learned potential, ±2 kJ/mol):

radical: anion | electron affinity (kJ/mol)
C=CC1=N[N]N=N1: C=Cc1nn[n-]n1 | 366
C=CC1=NN=C(F)[N]1: C=Cc1nnc(F)[n-]1 | 328
C=Cc1nnc([N]N)s1: C=Cc1nnc([N-]N)s1 | 194
C=Cc1nnc(N[NH])s1: C=Cc1nnc(N[NH-])s1 | 138